## Computed effects of one substituent (gas phase, 298.15 K, machine-learned potential, ±0.5 kcal/mol)

### Bond dissociation enthalpy

substituent: molecule; product; bond dissociation enthalpy (kcal/mol)
- acetoxy: CC(=O)OCC(C)CS; [CH2]C(CS)COC(C)=O + [H]; 102.1
- hydroxymethyl: CC(CS)CCO; [CH2]C(CS)CCO + [H]; 101.6
- formyl: CC(CS)CC=O; [CH2]C(CS)CC=O + [H]; 102.3
- ethyl: CCCC(C)CS; [CH2]C(CS)CCC + [H]; 101.3
- methylsulfonyl: CC(CS)CS(C)(=O)=O; [CH2]C(CS)CS(C)(=O)=O + [H]; 102.5
- phenyl: CC(CS)Cc1ccccc1; [CH2]C(CS)Cc1ccccc1 + [H]; 102.3
- benzyl: CC(CS)CCc1ccccc1; [CH2]C(CS)CCc1ccccc1 + [H]; 101.4
- acetamido: CC(=O)NCC(C)CS; [CH2]C(CS)CNC(C)=O + [H]; 101.4
- methyl: CCC(C)CS; [CH2]C(CC)CS + [H]; 101.7
- cyclopropyl: CC(CS)CC1CC1; [CH2]C(CS)CC1CC1 + [H]; 101.5
- trifluoromethyl: CC(CS)CC(F)(F)F; [CH2]C(CS)CC(F)(F)F + [H]; 102.3
- methoxycarbonyl: COC(=O)CC(C)CS; [CH2]C(CS)CC(=O)OC + [H]; 102.2

- silyl: [SiH3]C=C=Cc1ccncc1; [SiH3][C]=C=Cc1ccncc1 + [H]; 78.5
- methyl: CC=C=Cc1ccncc1; C[C]=C=Cc1ccncc1 + [H]; 81.7
- H: C=C=Cc1ccncc1; [CH]=C=Cc1ccncc1 + [H]; 85.0
- fluoro: FC=C=Cc1ccncc1; F[C]=C=Cc1ccncc1 + [H]; 97.3
- trimethylsilyl: C[Si](C)(C)C=C=Cc1ccncc1; C[Si](C)(C)[C]=C=Cc1ccncc1 + [H]; 78.3
- carboxy: O=C(O)C=C=Cc1ccncc1; O=C(O)[C]=C=Cc1ccncc1 + [H]; 87.7
- 2-oxopropyl: CC(=O)CC=C=Cc1ccncc1; CC(=O)C[C]=C=Cc1ccncc1 + [H]; 83.2

### Hydrogenation of the C=C bond with [H][H]

substituent: molecule; product; reaction enthalpy (kcal/mol)
- chloromethyl: CC(=O)NC1CCC=C1CCl; CC(=O)NC1CCCC1CCl; -26.4
- amino: CC(=O)NC1CCC=C1N; CC(=O)NC1CCCC1N; -20.9
- acetyl: CC(=O)NC1CCC=C1C(C)=O; CC(=O)NC1CCCC1C(C)=O; -24.4
- methylsulfonyl: CC(=O)NC1CCC=C1S(C)(=O)=O; CC(=O)NC1CCCC1S(C)(=O)=O; -29.4
- cyanomethyl: CC(=O)NC1CCC=C1CC#N; CC(=O)NC1CCCC1CC#N; -26.1
- H: CC(=O)NC1C=CCC1; CC(=O)NC1CCCC1; -26.4